Distorted molecules: calculated positions (Å) and forces (kcal/mol/Å, ±0.2); atoms in the order of the SMILES, hydrogens last

CC(C)/C=C\C=C\c1ccc(N)cc1

Energy above the relaxed shape: 255.6 kcal/mol

| atom | x (Å) | y (Å) | z (Å) | Fx (kcal/mol/Å) | Fy (kcal/mol/Å) | Fz (kcal/mol/Å) |
| --- | --- | --- | --- | --- | --- | --- |
| C1 | 0.729 | -3.720 | -2.407 | -13.6 | -47.0 | -41.5 |
| C2 | -0.623 | -2.708 | -1.952 | 136.4 | -134.0 | 64.6 |
| C3 | -1.756 | -3.485 | -1.847 | -223.9 | -92.6 | -39.0 |
| C4 | -0.503 | -1.657 | -2.762 | 42.3 | 114.6 | 256.5 |
| C5 | -0.349 | -0.438 | -2.346 | 21.5 | 99.7 | 73.6 |
| C6 | -0.139 | 0.047 | -0.854 | 3.4 | 200.7 | -179.3 |
| C7 | 0.081 | 1.445 | -0.589 | -21.0 | -129.6 | 74.4 |
| C8 | 0.276 | 1.966 | 0.961 | -29.6 | -30.7 | -171.7 |
| C9 | 0.307 | 3.387 | 0.923 | -3.8 | -105.6 | 55.5 |
| C10 | 0.471 | 3.811 | 2.217 | -70.0 | 267.6 | -242.1 |
| C11 | 0.694 | 3.029 | 3.100 | 77.3 | -14.6 | 363.2 |
| N12 | 0.946 | 3.665 | 4.648 | -104.3 | 116.2 | -185.3 |
| C13 | 0.706 | 1.755 | 3.177 | -10.8 | -232.8 | 4.0 |
| C14 | 0.322 | 1.010 | 1.985 | 46.7 | 121.5 | 27.9 |
| H15 | 0.820 | -4.802 | -1.788 | -7.1 | 72.7 | -32.6 |
| H16 | 0.439 | -4.066 | -3.560 | 20.0 | 18.5 | 65.1 |
| H17 | 1.780 | -3.178 | -2.485 | -55.2 | -21.3 | 11.0 |
| H18 | -0.352 | -2.603 | -0.966 | 22.1 | 32.2 | 54.4 |
| H19 | -2.812 | -3.108 | -1.241 | 67.8 | 7.4 | -40.8 |
| H20 | -1.833 | -4.443 | -1.309 | 35.6 | 3.1 | -3.4 |
| H21 | -2.241 | -3.821 | -2.919 | 26.0 | 21.7 | 51.5 |
| H22 | -0.673 | -1.748 | -3.595 | -66.3 | -46.1 | -360.0 |
| H23 | -0.325 | 0.367 | -3.065 | 0.2 | 3.3 | -4.3 |
| H24 | -0.109 | -0.711 | -0.317 | 11.2 | -141.0 | 134.8 |
| H25 | -0.176 | 2.002 | -1.449 | 5.7 | 33.1 | -9.8 |
| H26 | 0.017 | 3.868 | 0.042 | 0.3 | 23.6 | -18.5 |
| H27 | 0.265 | 4.907 | 2.230 | 16.7 | -16.7 | 29.7 |
| H28 | 1.228 | 4.673 | 4.446 | 5.1 | -55.2 | 28.3 |
| H29 | 1.387 | 3.058 | 5.165 | 84.6 | -75.6 | 76.2 |
| H30 | 0.949 | 1.094 | 4.125 | -11.2 | 44.0 | -41.9 |
| H31 | 0.512 | 0.009 | 1.786 | -6.1 | -36.9 | -0.6 |

Bond to hydrogen, length, relaxed length, force on H away from its neighbour:
C1–H15 1.250 1.091 -79.6
C1–H16 1.238 1.091 -70.5
C1–H17 1.185 1.090 -59.4
C2–H18 1.028 1.090 61.3
C3–H19 1.275 1.089 -73.4
C3–H20 1.101 1.090 -6.8
C3–H21 1.224 1.093 -61.4
C4–H22 0.855 1.086 368.8
C5–H23 1.080 1.084 5.3
C6–H24 0.929 1.081 193.2
C7–H25 1.056 1.086 24.0
C9–H26 1.045 1.082 26.4
C10–H27 1.115 1.082 -19.1
N12–H28 1.066 1.007 -56.2
N12–H29 0.911 1.007 134.5
C13–H30 1.181 1.083 -60.6
C14–H31 1.038 1.082 34.6

CC(=O)C[C@H]1CC[C@H](B(O)O)C1

Energy above the relaxed shape: 118.1 kcal/mol

| atom | x (Å) | y (Å) | z (Å) | Fx (kcal/mol/Å) | Fy (kcal/mol/Å) | Fz (kcal/mol/Å) |
| --- | --- | --- | --- | --- | --- | --- |
| C1 | -1.186 | -3.712 | -1.100 | -88.1 | -27.0 | -162.8 |
| C2 | -0.576 | -2.437 | -1.328 | 18.3 | 79.3 | 34.0 |
| O3 | 0.529 | -2.333 | -1.840 | -20.9 | 1.6 | 1.2 |
| C4 | -1.348 | -1.139 | -0.760 | 40.1 | -58.2 | 4.5 |
| C5 | -0.456 | 0.045 | -0.697 | -74.1 | 35.7 | 94.2 |
| C6 | -1.283 | 1.344 | -0.150 | 5.7 | 15.3 | -39.7 |
| C7 | -0.166 | 2.453 | 0.230 | -160.9 | -140.2 | 247.1 |
| C8 | 0.777 | 1.384 | 1.165 | 3.2 | 27.5 | -179.2 |
| B9 | 2.178 | 1.880 | 1.377 | 49.7 | -12.6 | 0.3 |
| O10 | 2.774 | 2.645 | 0.438 | -0.8 | 11.0 | -13.9 |
| O11 | 3.005 | 1.433 | 2.394 | 123.7 | 120.1 | -205.0 |
| C12 | 0.666 | -0.053 | 0.272 | -40.3 | 33.2 | 127.9 |
| H13 | -1.339 | -4.035 | -0.170 | 3.6 | -31.6 | 84.7 |
| H14 | -0.721 | -4.374 | -1.905 | -11.0 | 2.5 | 41.9 |
| H15 | -2.424 | -3.674 | -1.516 | 76.9 | 5.0 | 24.8 |
| H16 | -1.860 | -1.366 | 0.164 | 6.9 | -7.4 | 15.1 |
| H17 | -2.149 | -1.024 | -1.405 | -36.9 | 13.7 | -39.7 |
| H18 | -0.199 | 0.214 | -1.659 | 35.1 | 21.7 | -64.9 |
| H19 | -2.060 | 1.092 | 0.649 | 32.7 | 7.4 | -17.0 |
| H20 | -1.848 | 1.793 | -1.006 | 0.8 | -13.3 | 12.9 |
| H21 | 0.388 | 2.546 | -0.487 | 127.9 | 61.5 | -185.3 |
| H22 | -0.704 | 3.193 | 0.896 | 32.6 | -3.8 | -31.6 |
| H23 | 0.327 | 1.246 | 1.991 | -81.5 | -27.3 | 136.0 |
| H24 | 3.702 | 2.801 | 0.603 | 3.1 | 0.1 | 3.5 |
| H25 | 2.600 | 1.103 | 3.026 | -130.9 | -115.5 | 209.6 |
| H26 | 1.532 | -0.171 | -0.175 | 98.8 | -17.7 | -51.8 |
| H27 | 0.656 | -0.816 | 1.161 | -13.8 | 19.0 | -46.9 |

Bond to hydrogen, length, relaxed length, force on H away from its neighbour:
C1–H13 0.996 1.091 88.8
C1–H14 1.141 1.085 -35.5
C1–H15 1.307 1.089 -80.6
C4–H16 1.080 1.097 11.2
C4–H17 1.035 1.095 54.8
C5–H18 1.010 1.091 74.4
C6–H19 1.143 1.094 -35.8
C6–H20 1.120 1.090 -15.6
C7–H21 0.911 1.092 229.9
C7–H22 1.132 1.090 -36.6
C8–H23 0.951 1.096 160.7
O10–H24 0.955 0.961 3.6
O11–H25 0.820 0.956 272.7
C12–H26 0.982 1.089 112.9
C12–H27 1.172 1.092 -47.8

Nc1ccc(-c2cc(S)no2)cc1

Energy above the relaxed shape: 9.4 kcal/mol

| atom | x (Å) | y (Å) | z (Å) | Fx (kcal/mol/Å) | Fy (kcal/mol/Å) | Fz (kcal/mol/Å) |
| --- | --- | --- | --- | --- | --- | --- |
| N1 | 1.790 | -3.555 | -1.071 | -2.4 | -44.0 | -21.7 |
| C2 | 1.256 | -2.337 | -0.753 | -35.9 | 9.8 | 10.4 |
| C3 | 2.006 | -1.139 | -0.805 | -64.3 | -9.0 | 14.0 |
| C4 | 1.373 | 0.064 | -0.430 | 27.4 | -37.4 | -15.5 |
| C5 | 0.075 | 0.115 | 0.021 | 4.3 | -7.1 | -0.2 |
| C6 | -0.530 | 1.363 | 0.406 | -14.6 | -14.1 | 9.3 |
| C7 | -1.741 | 1.669 | 0.933 | 2.0 | 49.2 | -0.8 |
| C8 | -1.651 | 3.118 | 1.078 | -2.1 | -22.3 | -0.4 |
| S9 | -2.914 | 4.165 | 1.672 | -3.6 | -5.6 | 1.2 |
| N10 | -0.494 | 3.608 | 0.711 | 2.2 | -26.2 | -5.2 |
| O11 | 0.223 | 2.430 | 0.277 | 15.0 | 40.4 | -0.6 |
| C12 | -0.618 | -1.077 | 0.105 | -55.4 | -29.8 | 10.7 |
| C13 | -0.110 | -2.309 | -0.302 | 27.8 | 26.8 | 5.9 |
| H14 | 2.573 | -3.535 | -1.707 | 0.0 | 0.2 | 3.1 |
| H15 | 1.129 | -4.323 | -1.340 | 20.8 | 32.5 | 12.3 |
| H16 | 2.973 | -1.181 | -1.205 | 29.6 | 4.7 | -7.2 |
| H17 | 1.964 | 0.923 | -0.533 | 10.9 | 29.5 | 0.5 |
| H18 | -2.609 | 1.098 | 1.137 | -7.1 | -12.6 | 2.3 |
| H19 | -2.164 | 5.257 | 1.580 | 2.7 | 6.2 | -0.2 |
| H20 | -1.684 | -1.084 | 0.502 | 33.7 | 3.6 | -12.8 |
| H21 | -0.721 | -3.206 | -0.181 | 9.2 | 5.2 | -5.0 |

Bond to hydrogen, length, relaxed length, force on H away from its neighbour:
N1–H14 1.009 1.005 -2.0
N1–H15 1.048 1.006 -40.1
C3–H16 1.047 1.082 29.9
C4–H17 1.048 1.080 30.3
C7–H18 1.059 1.073 13.1
S9–H19 1.328 1.339 6.6
C12–H20 1.138 1.082 -36.1
C13–H21 1.092 1.082 -10.0